Computed forces (eV/Å, ±0.009) and positions (Å), a distorted molecule. Atoms in the order of the SMILES, hydrogens last

# O=C(C[N+](=O)[O-])/N=C\C(F)F

Energy above the relaxed shape: 0.373 eV

atom,Fx (eV/Å),Fy (eV/Å),Fz (eV/Å),x (Å),y (Å),z (Å)
O1,2.787,-3.525,-0.290,0.308,-2.128,-0.140
C2,-3.760,3.081,-0.611,-0.337,-1.182,0.007
C3,2.502,1.659,-0.327,-1.442,-0.823,-1.041
N4,-2.887,-0.899,0.451,-1.366,0.703,-1.308
O5,1.996,-0.600,-0.031,-2.477,1.278,-1.397
O6,0.529,0.425,-0.208,-0.273,1.204,-1.369
N7,-0.226,-0.604,-0.435,-0.411,-0.396,1.165
C8,-0.863,0.900,2.199,0.567,0.322,1.481
C9,1.460,-0.929,-1.631,1.816,0.551,0.772
F10,0.153,0.187,0.128,2.015,1.872,0.654
F11,-0.187,0.378,0.030,2.829,0.008,1.513
H12,-1.487,-0.348,0.526,-2.409,-1.017,-0.705
H13,-0.058,-0.046,0.126,-1.201,-1.298,-1.989
H14,0.107,-0.071,-0.327,0.488,0.863,2.435
H15,-0.066,0.392,0.402,1.867,0.076,-0.224